**Acidities (calculated, isolated molecules, 298.15 K, machine-learned potential, ±2 kJ/mol)**

C#CCNC(=S)NC:

ion formed: atom; deprotonation enthalpy (kJ/mol)
C#CC[N-]C(=S)NC: N; 1429.7
C#CCNC(=S)[N-]C: N; 1436.4
[C-]#CCNC(=S)NC: C; 1504.8

C#CCNC(=S)NCF:

C#CC[N-]C(=S)NCF: N; 1405.2
C#CCNC(=S)[N-]CF: N; 1409.4
[C-]#CCNC(=S)NCF: C; 1497.2